Conformers (calculated, isolated molecules, atoms numbered as in the SMILES, hydrogens last, from a machine-learned potential, ±0.4 kJ/mol)

C#C[C@@H](F)Cc1ccc(Cl)cc1:

conformer: shape, ΔE (kJ/mol)
1: C2-C3-C5-C6 67°; C3-C5-C6-C7 85°, 0.00
2: C2-C3-C5-C6 176°; C3-C5-C6-C7 83°, 0.61
3: C2-C3-C5-C6 -57°; C3-C5-C6-C7 98°, 0.97

C#C[C@@H](F)Cc1ccc(OC)cc1:

1: C2-C3-C5-C6 65°; C3-C5-C6-C7 79°; C8-C9-O10-C11 179°, 0.00
2: C2-C3-C5-C6 66°; C3-C5-C6-C7 85°; C8-C9-O10-C11 0°, 0.05
3: C2-C3-C5-C6 176°; C3-C5-C6-C7 84°; C8-C9-O10-C11 0°, 0.81